Heats of reaction (calculated, gas phase, 298.15 K, from a machine-learned potential, ±0.03 eV)

reaction: type | ΔH (eV) | ΔG (eV)
C=CC=C(Cl)C(=O)S + BrBr ⇌ C=CC(Br)C(Cl)(Br)C(=O)S: addition of bromine to the C=C bond | -0.581 | -0.071
C=CC=C(Cl)C(=O)S + Cl ⇌ CC(Cl)C=C(Cl)C(=O)S: addition of hydrogen chloride to the C=C bond | -0.486 | -0.031
C=CC=C(Cl)C(=O)S + [H][H] ⇌ C=CCC(Cl)C(=O)S: hydrogenation of the C=C bond | -0.959 | -0.602
C=CC=C(Cl)C(=O)S + C=C ⇌ O=C(S)C1(Cl)C=CCCC1: Diels-Alder reaction with ethylene | -1.692 | -1.078
CS(=O)(=O)c1ncsn1 + ClCl ⇌ O=S(=O)(CCl)c1ncsn1 + Cl: chlorination of a saturated carbon | -0.964 | -0.938
CS(=O)(=O)c1ncsn1 + ClCl ⇌ CS(=O)(=O)c1nsc(Cl)n1 + Cl: chlorination of the aromatic ring | -1.117 | -1.093
CS(=O)(=O)c1ncsn1 + O[N+](=O)[O-] ⇌ CS(=O)(=O)c1nsc([N+](=O)[O-])n1 + O: nitration of the aromatic ring with nitric acid | -0.798 | -0.744
COC(=O)C1CCN(Cc2ccccc2)C1 + C ⇌ COC(=O)C1CCN(C)C1 + Cc1ccccc1: exchange of groups with methane | 0.192 | 0.051
COC(=O)C1CCN(Cc2ccccc2)C1 + ClCl ⇌ COC(=O)C1CCN(Cc2ccccc2Cl)C1 + Cl: chlorination of the aromatic ring | -1.241 | -1.202
COC(=O)C1CCN(Cc2ccccc2)C1 + ClCl ⇌ COC(=O)C1(Cl)CCN(Cc2ccccc2)C1 + Cl: chlorination of a saturated carbon | -1.214 | -1.175
COC(=O)C1CCN(Cc2ccccc2)C1 + ClCl ⇌ COC(=O)C1CCN(Cc2cccc(Cl)c2)C1 + Cl: chlorination of the aromatic ring | -1.289 | -1.255